# Reaction enthalpies from bond strengths, calculated (gas phase, 298.15 K, bond dissociation enthalpies in kcal/mol, ±0.5 kcal/mol)

NCC(C=O)CC1CO1 + N (ammonia) → NCC1CO1 (aminomethyloxirane) + NCCC=O: ΔH 10.5 kcal/mol
  broken: C-C in NCC(C=O)CC1CO1 79.7, N-H in N (ammonia) 107.2
  formed: C-N in NCC1CO1 (aminomethyloxirane) 84.0, C-H in NCCC=O 92.4